# Tautomers (computed, isolated molecules, 298.15 K, ±0.02 eV)

tautomer A	tautomer B	ΔH (A to B) (eV)	ΔG (A to B) (eV)	B at equilibrium (%)
COC1CCCCC1C(N)=O	COC1CCCCC1C(=N)O	0.532	0.527	<1
COC1CCCCC1C(N)=O	COC1CCCCC1=C(N)O	0.987	0.960	<1
COC1CCCCC1NC(C)=O	COC1CCCCC1N=C(C)O	0.552	0.610	<1
COC1CCCCC1NC(C)=O	C=C(O)NC1CCCCC1OC	1.163	1.216	<1
COC1CCCCC1OC(C)=O	C=C(O)OC1CCCCC1OC	1.050	1.103	<1
COC1CCCCC1[N+](=O)[O-]	COC1CCCCC1=[N+]([O-])O	0.528	0.533	<1
CS(=O)(=O)C1CCCCC1C(=O)O	CS(=O)(=O)C1CCCCC1=C(O)O	0.847	0.866	<1
CS(=O)(=O)C1CCCCC1C(N)=O	CS(=O)(=O)C1CCCCC1=C(N)O	0.986	0.992	<1
CS(=O)(=O)C1CCCCC1C(N)=O	CS(=O)(=O)C1CCCCC1C(=N)O	0.579	0.594	<1